Enthalpies of homolysis (computed, gas phase, 298.15 K, ±0.5 kcal/mol)

CC(C)(C)c1cscc1N

bond: radicals formed, enthalpy of homolysis (kcal/mol)
C-C: [CH3] (methyl radical) + C[C](C)c1cscc1N, 76.8
N-H: CC(C)(C)c1cscc1[NH] + [H] (hydrogen atom), 85.4
C-H: [CH2]C(C)(C)c1cscc1N + [H] (hydrogen atom), 99.8
C-C: C[C](C)C (tert-butyl radical) + Nc1[c]csc1, 100.7
C-N: CC(C)(C)c1[c]csc1 + [NH2] (amino radical), 101.4
C-H: CC(C)(C)c1[c]scc1N + [H] (hydrogen atom), 116.5
C-H: CC(C)(C)c1cs[c]c1N + [H] (hydrogen atom), 117.9

CC(C)(C)c1cscc1S(C)(=O)=O

C-S: CC(C)(C)c1cscc1[S](=O)=O + [CH3] (methyl radical), 71.1
C-C: [CH3] (methyl radical) + C[C](C)c1cscc1S(C)(=O)=O, 77.4
C-S: CC(C)(C)c1[c]csc1 + C[S](=O)=O, 81.0
C-C: C[C](C)C (tert-butyl radical) + CS(=O)(=O)c1[c]csc1, 100.9
C-H: [CH2]C(C)(C)c1cscc1S(C)(=O)=O + [H] (hydrogen atom), 102.2
C-H: [CH2]S(=O)(=O)c1cscc1C(C)(C)C + [H] (hydrogen atom), 104.0
C-H: CC(C)(C)c1[c]scc1S(C)(=O)=O + [H] (hydrogen atom), 116.3
C-H: CC(C)(C)c1cs[c]c1S(C)(=O)=O + [H] (hydrogen atom), 119.1

CC(C)(C)c1cscc1[N+](=O)[O-]

C-N: CC(C)(C)c1[c]csc1 + O=[N+][O-], 69.2
C-C: [CH3] (methyl radical) + C[C](C)c1cscc1[N+](=O)[O-], 76.8
C-C: C[C](C)C (tert-butyl radical) + O=[N+]([O-])c1[c]csc1, 100.6
C-H: [CH2]C(C)(C)c1cscc1[N+](=O)[O-] + [H] (hydrogen atom), 101.4
C-H: CC(C)(C)c1[c]scc1[N+](=O)[O-] + [H] (hydrogen atom), 116.7
C-H: CC(C)(C)c1cs[c]c1[N+](=O)[O-] + [H] (hydrogen atom), 119.6

CC(C)c1ccsc1

C-C: [CH3] (methyl radical) + C[CH]c1ccsc1, 77.0
C-H: C[C](C)c1ccsc1 + [H] (hydrogen atom), 86.8
C-H: [CH2]C(C)c1ccsc1 + [H] (hydrogen atom), 101.8
C-C: C[CH]C (isopropyl radical) + [c]1ccsc1, 103.6
C-H: CC(C)c1[c]csc1 + [H] (hydrogen atom), 114.8
C-H: CC(C)c1c[c]sc1 + [H] (hydrogen atom), 117.4
C-H: CC(C)c1[c]scc1 + [H] (hydrogen atom), 117.8

CC(C)c1cscc1-c1ccccc1

C-C: [CH3] (methyl radical) + C[CH]c1cscc1-c1ccccc1, 76.6
C-H: C[C](C)c1cscc1-c1ccccc1 + [H] (hydrogen atom), 88.7
C-H: [CH2]C(C)c1cscc1-c1ccccc1 + [H] (hydrogen atom), 102.5
C-C: C[CH]C (isopropyl radical) + [c]1cscc1-c1ccccc1, 102.7
C-H: CC(C)c1cscc1-c1[c]cccc1 + [H] (hydrogen atom), 111.9
C-H: CC(C)c1cscc1-c1c[c]ccc1 + [H] (hydrogen atom), 112.5
C-H: CC(C)c1cscc1-c1cc[c]cc1 + [H] (hydrogen atom), 112.9
C-H: CC(C)c1[c]scc1-c1ccccc1 + [H] (hydrogen atom), 117.0
C-H: CC(C)c1cs[c]c1-c1ccccc1 + [H] (hydrogen atom), 117.7
C-C: CC(C)c1[c]csc1 + [c]1ccccc1 (phenyl radical), 119.4

CC(C)c1cscc1Br

C-C: [CH3] (methyl radical) + C[CH]c1cscc1Br, 76.1
C-Br: CC(C)c1[c]csc1 + [Br] (bromine atom), 82.9
C-H: C[C](C)c1cscc1Br + [H] (hydrogen atom), 89.7
C-H: [CH2]C(C)c1cscc1Br + [H] (hydrogen atom), 100.8
C-C: C[CH]C (isopropyl radical) + Brc1[c]csc1, 105.3
C-H: CC(C)c1[c]scc1Br + [H] (hydrogen atom), 117.2
C-H: CC(C)c1cs[c]c1Br + [H] (hydrogen atom), 119.2